Calculated geometry and vibrations of Nc1c(Br)cccc1[N+](=O)[O-], C6H5BrN2O2 (gas phase, Å, at the energy minimum)

16
Nc1c(Br)cccc1[N+](=O)[O-]
N 1.0660 1.3338 -1.3405
C 0.4926 0.3622 -0.6027
C 0.7769 -1.0008 -0.8655
Br 1.9909 -1.4153 -2.2536
C 0.2118 -2.0357 -0.1563
C -0.6889 -1.7702 0.8772
C -0.9976 -0.4617 1.1749
C -0.4207 0.5838 0.4535
N -0.8051 1.9301 0.8486
O -0.3069 2.8874 0.2513
O -1.6063 2.0581 1.7601
H 1.7430 1.0784 -2.0338
H 0.8881 2.2911 -1.1013
H 0.4753 -3.0517 -0.4109
H -1.1337 -2.5804 1.4334
H -1.6852 -0.2091 1.9655

Frequencies (harmonic, cm-1): 37, 68, 176, 181, 206, 260, 286, 338, 404, 419, 467, 556, 574, 604, 615, 719, 725, 754, 808, 845, 891, 945, 986, 1066, 1103, 1119, 1180, 1274, 1296, 1346, 1384, 1484, 1489, 1564, 1610, 1616, 1667, 3206, 3222, 3242, 3593, 3734
Zero-point energy: 68.7 kcal/mol
Entropy at 298.15 K (vibrations below 60 cm^-1 counted as 60): 416.5 J/(mol K)
Rotational constants (GHz): 1.783, 0.472, 0.373